# Calculated reaction thermochemistry (gas phase, 298.15 K, ±0.5 kcal/mol)

reaction,heat of reaction (kcal/mol),Gibbs energy of reaction (kcal/mol)
NCCC(=O)CO + [H][H] = NCCC(O)CO,-16.0,-6.4
NCCC(=O)CO + O = NCCC(O)(O)CO,-8.7,3.8